## Reaction energies (computed, isolated molecules, 298.15 K, ±0.4 to 1 kcal/mol)

reaction	reaction enthalpy (kcal/mol)
trimethylsilylcyclopropane, C[Si](C)(C)C1CC1 + hydrogen, [H][H] = CCC[Si](C)(C)C	-35.3
trimethylsilylcyclopropane, C[Si](C)(C)C1CC1 + chlorine, ClCl = C[Si](C)(C)C1(Cl)CC1 + hydrogen chloride, Cl	-30.2
C[Si](C)(C)C1CC1CCl + chlorine, ClCl = C[Si](C)(C)C1C(Cl)C1CCl + hydrogen chloride, Cl	-28.1
C[Si](C)(C)C1CC1CCl + hydrogen, [H][H] = CC(CCl)C[Si](C)(C)C	-34.2
C[Si](C)(C)C1CC1c1ccc(C#N)cc1 + chlorine, ClCl = C[Si](C)(C)C1(Cl)CC1c1ccc(C#N)cc1 + hydrogen chloride, Cl	-28.7
C[Si](C)(C)C1CC1c1ccc(C#N)cc1 + chlorine, ClCl = C[Si](C)(C)C1CC1c1ccc(C#N)c(Cl)c1 + hydrogen chloride, Cl	-27.6
(4-methylphenyl)cyclopropane, Cc1ccc(C2CC2)cc1 + chlorine, ClCl = Cc1ccc(C2CC2Cl)cc1 + hydrogen chloride, Cl	-27.7
(4-methylphenyl)cyclopropane, Cc1ccc(C2CC2)cc1 + nitric acid, O[N+](=O)[O-] = Cc1ccc(C2CC2)c([N+](=O)[O-])c1 + water, O	-28.4
Cc1ccc(C2CC2Cc2ccccc2)cc1 + chlorine, ClCl = Cc1ccc(C2CC2Cc2cccc(Cl)c2)cc1 + hydrogen chloride, Cl	-29.6
Cc1ccc(C2CC2Cc2ccccc2)cc1 + hydrogen, [H][H] = Cc1ccc(C(C)CCc2ccccc2)cc1	-35.8
Cc1ccc(C2CC2c2ccc(N)cc2)cc1 + chlorine, ClCl = Cc1ccc(C2CC2c2ccc(N)cc2Cl)cc1 + hydrogen chloride, Cl	-29.5
Cc1ccc(C2CC2c2ccc(N)cc2)cc1 + nitric acid, O[N+](=O)[O-] = Cc1ccc(C2CC2c2ccc(N)cc2)c([N+](=O)[O-])c1 + water, O	-28.3
ClC1CC1C1CC1 + chlorine, ClCl = ClC1CC1(Cl)C1CC1 + hydrogen chloride, Cl	-28.8
ClC1CC1C1CC1 + chlorine, ClCl = ClC1CC1C1CC1Cl + hydrogen chloride, Cl	-28.0
ClC1CC1Cl = ClC1C=C1 + hydrogen chloride, Cl	32.5
ClC1CC1Cl + chlorine, ClCl = ClC1CC1(Cl)Cl + hydrogen chloride, Cl	-24.0